**Enthalpies of isomers (computed, isolated molecules, 298.15 K)**

C13H17N5O2S2Si (±0.3 kcal/mol)

{"isomer": "C[Si](C)(C)[C@@H]1c2c(cccc2S(N)(=O)=O)[C@@H]1/N=N/c1ncsn1", "delta_h_relative_to_the_lowest_isomer_listed_kcal_per_mol": 0.0}
{"isomer": "C[Si](C)(C)[C@@H]1c2c(cccc2S(N)(=O)=O)[C@H]1/N=N/c1ncsn1", "delta_h_relative_to_the_lowest_isomer_listed_kcal_per_mol": 0.2}
{"isomer": "C[Si](C)(C)[C@@H]1c2c(cccc2S(N)(=O)=O)[C@@H]1/N=N\\c1ncsn1", "delta_h_relative_to_the_lowest_isomer_listed_kcal_per_mol": 6.8}

C8H15NO2 (±0.2 kcal/mol)

{"isomer": "CC(=O)[C@@H]1C[C@H](N(C)C)CO1", "delta_h_relative_to_the_lowest_isomer_listed_kcal_per_mol": 0.0}
{"isomer": "CC(=O)[C@@H]1C[C@@H](N(C)C)CO1", "delta_h_relative_to_the_lowest_isomer_listed_kcal_per_mol": 0.8}

C15H24N2O2S (±0.9 kcal/mol)

{"isomer": "O=C(N[C@@H]1CCOC1)N1CC[C@@]23CCS[C@H]2CCC[C@@H]13", "delta_h_relative_to_the_lowest_isomer_listed_kcal_per_mol": 0.0}
{"isomer": "CC(=O)N[C@@H]1CC[C@@H](/N=C/[C@H]2CC[C@H]3SCCC[C@H]23)O1", "delta_h_relative_to_the_lowest_isomer_listed_kcal_per_mol": 4.9}
{"isomer": "CC(C)(C)C(=O)N1[C@@H](O)[C@H](C#N)[C@H](S)C[C@@H]2CCC[C@@H]21", "delta_h_relative_to_the_lowest_isomer_listed_kcal_per_mol": 7.5}
{"isomer": "O=C(N[C@@H]1C[C@@H]2CCCC[C@@H]2O1)[C@H]1S[C@H]2CNCC[C@H]21", "delta_h_relative_to_the_lowest_isomer_listed_kcal_per_mol": 13.1}
{"isomer": "CSc1cc(OC[C@@]2(N)CCCCC[C@]2(C)C=O)c[nH]1", "delta_h_relative_to_the_lowest_isomer_listed_kcal_per_mol": 36.7}

C5H4F3NO3 (±0.2 kcal/mol)

{"isomer": "O=C[C@@H]1C(=O)N[C@H]1OC(F)(F)F", "delta_h_relative_to_the_lowest_isomer_listed_kcal_per_mol": 0.0}
{"isomer": "O=C[C@@H]1C(=O)N[C@@H]1OC(F)(F)F", "delta_h_relative_to_the_lowest_isomer_listed_kcal_per_mol": 2.4}

C9H18N2O (±0.2 kcal/mol)

{"isomer": "O[C@@H]1CNCC[C@@H]2CCNC[C@H]21", "delta_h_relative_to_the_lowest_isomer_listed_kcal_per_mol": 0.0}
{"isomer": "O[C@@H]1CNCC[C@H]2CCNC[C@@H]21", "delta_h_relative_to_the_lowest_isomer_listed_kcal_per_mol": 1.9}
{"isomer": "O[C@@H]1CNCC[C@H]2CCNC[C@H]21", "delta_h_relative_to_the_lowest_isomer_listed_kcal_per_mol": 2.7}
{"isomer": "O[C@@H]1CNCC[C@@H]2CCNC[C@@H]21", "delta_h_relative_to_the_lowest_isomer_listed_kcal_per_mol": 3.8}

C8H10BrN3O4 (±0.7 kcal/mol)

{"isomer": "C=CON[C@@H](OCC(=O)O)c1c[nH]c(Br)n1", "delta_h_relative_to_the_lowest_isomer_listed_kcal_per_mol": 0.0}
{"isomer": "CO[C@@]1(/C=N/OC#N)CN[C@@H](C(=O)O)[C@@H]1Br", "delta_h_relative_to_the_lowest_isomer_listed_kcal_per_mol": 12.3}

C12H17FO2 (±0.2 kcal/mol)

{"isomer": "CC(C)C[C@@H](O)[C@H](O)c1ccc(F)cc1", "delta_h_relative_to_the_lowest_isomer_listed_kcal_per_mol": 0.0}
{"isomer": "CC(C)C[C@@H](O)[C@@H](O)c1ccc(F)cc1", "delta_h_relative_to_the_lowest_isomer_listed_kcal_per_mol": 1.1}

C6H9FO (±0.18 kcal/mol)

{"isomer": "O=C[C@@H]1CCC[C@H]1F", "delta_h_relative_to_the_lowest_isomer_listed_kcal_per_mol": 0.0}
{"isomer": "O=C[C@@H]1CCC[C@@H]1F", "delta_h_relative_to_the_lowest_isomer_listed_kcal_per_mol": 0.9}